# Bond strengths (computed, gas phase, 298.15 K, ±0.03 eV)

## CS(=O)(=O)c1ccc2cc(S(C)(=O)=O)oc2c1

bond,radicals formed,bond dissociation enthalpy (eV)
C-S,[CH3] (methyl radical) + CS(=O)(=O)c1cc2ccc([S](=O)=O)cc2o1,3.133
C-S,CS(=O)(=O)c1ccc2cc([S](=O)=O)oc2c1 + [CH3] (methyl radical),3.213
C-S,C[S](=O)=O + CS(=O)(=O)c1cc2cc[c]cc2o1,3.587
C-S,CS(=O)(=O)c1ccc2c[c]oc2c1 + C[S](=O)=O,3.675
C-H,[CH2]S(=O)(=O)c1ccc2cc(S(C)(=O)=O)oc2c1 + [H] (hydrogen atom),4.523
C-H,[CH2]S(=O)(=O)c1cc2ccc(S(C)(=O)=O)cc2o1 + [H] (hydrogen atom),4.527
C-H,CS(=O)(=O)c1c[c]c2cc(S(C)(=O)=O)oc2c1 + [H] (hydrogen atom),4.961
C-H,CS(=O)(=O)c1[c]cc2cc(S(C)(=O)=O)oc2c1 + [H] (hydrogen atom),4.993
C-H,CS(=O)(=O)c1[c]c2oc(S(C)(=O)=O)cc2cc1 + [H] (hydrogen atom),5.086
C-H,CS(=O)(=O)c1ccc2[c]c(S(C)(=O)=O)oc2c1 + [H] (hydrogen atom),5.302

## CS(=O)(=O)c1ccc2cc([N+](=O)[O-])oc2c1

bond,radicals formed,bond dissociation enthalpy (eV)
C-S,[CH3] (methyl radical) + O=[N+]([O-])c1cc2ccc([S](=O)=O)cc2o1,3.135
C-N,CS(=O)(=O)c1ccc2c[c]oc2c1 + O=[N+][O-],3.168
C-S,C[S](=O)=O + O=[N+]([O-])c1cc2cc[c]cc2o1,3.560
C-H,[CH2]S(=O)(=O)c1ccc2cc([N+](=O)[O-])oc2c1 + [H] (hydrogen atom),4.523
C-H,CS(=O)(=O)c1c[c]c2cc([N+](=O)[O-])oc2c1 + [H] (hydrogen atom),4.968
C-H,CS(=O)(=O)c1[c]cc2cc([N+](=O)[O-])oc2c1 + [H] (hydrogen atom),4.995
C-H,CS(=O)(=O)c1[c]c2oc([N+](=O)[O-])cc2cc1 + [H] (hydrogen atom),5.099
C-H,CS(=O)(=O)c1ccc2[c]c([N+](=O)[O-])oc2c1 + [H] (hydrogen atom),5.314

## CS(=O)(=O)c1ccc2ccoc2c1

bond,radicals formed,bond dissociation enthalpy (eV)
C-S,[CH3] (methyl radical) + O=[S](=O)c1ccc2ccoc2c1,3.113
C-S,C[S](=O)=O + [c]1ccc2ccoc2c1,3.629
C-H,[CH2]S(=O)(=O)c1ccc2ccoc2c1 + [H] (hydrogen atom),4.517
C-H,CS(=O)(=O)c1c[c]c2ccoc2c1 + [H] (hydrogen atom),4.940
C-H,CS(=O)(=O)c1[c]cc2ccoc2c1 + [H] (hydrogen atom),4.983
C-H,CS(=O)(=O)c1[c]c2occc2cc1 + [H] (hydrogen atom),5.070
C-H,CS(=O)(=O)c1ccc2c[c]oc2c1 + [H] (hydrogen atom),5.194
C-H,CS(=O)(=O)c1ccc2[c]coc2c1 + [H] (hydrogen atom),5.231

## CSc1cc2ccc(C(C)C)cc2o1

bond,radicals formed,bond dissociation enthalpy (eV)
C-S,[CH3] (methyl radical) + CC(C)c1ccc2cc([S])oc2c1,2.603
C-C,C[CH]c1ccc2cc(SC)oc2c1 + [CH3] (methyl radical),3.266
C-H,CSc1cc2ccc([C](C)C)cc2o1 + [H] (hydrogen atom),3.730
C-S,C[S] + CC(C)c1ccc2c[c]oc2c1,4.064
C-H,[CH2]Sc1cc2ccc(C(C)C)cc2o1 + [H] (hydrogen atom),4.145
C-C,CSc1cc2cc[c]cc2o1 + C[CH]C (isopropyl radical),4.376
C-H,[CH2]C(C)c1ccc2cc(SC)oc2c1 + [H] (hydrogen atom),4.401
C-H,CSc1cc2c[c]c(C(C)C)cc2o1 + [H] (hydrogen atom),4.892
C-H,CSc1cc2[c]cc(C(C)C)cc2o1 + [H] (hydrogen atom),4.914
C-H,CSc1cc2ccc(C(C)C)[c]c2o1 + [H] (hydrogen atom),4.961
C-H,CSc1[c]c2ccc(C(C)C)cc2o1 + [H] (hydrogen atom),5.220